# Conformers (calculated, isolated molecules, atoms numbered as in the SMILES, hydrogens last, ±0.4 kJ/mol)

## O=C(O)N(c1ccc(Cl)cc1)c1ccco1

conformer	shape	ΔE (kJ/mol)
1	O1-C2-O3-H17 0°; O1-C2-N4-C5 5°; C2-N4-C5-C6 40°; C2-N4-C12-C13 80°	0.00
2	O1-C2-O3-H17 -1°; O1-C2-N4-C5 179°; C2-N4-C5-C6 -126°; C2-N4-C12-C13 -106°	3.20
3	O1-C2-O3-H17 -1°; O1-C2-N4-C5 175°; C2-N4-C5-C6 -109°; C2-N4-C12-C13 14°	3.45
4	O1-C2-O3-H17 178°; O1-C2-N4-C5 3°; C2-N4-C5-C6 43°; C2-N4-C12-C13 65°	12.56
5	O1-C2-O3-H17 179°; O1-C2-N4-C5 -178°; C2-N4-C5-C6 104°; C2-N4-C12-C13 -10°	19.86

## O=C(O)N(c1ccc(F)cc1)C(F)(F)F

conformer	shape	ΔE (kJ/mol)
1	O1-C2-O3-H16 0°; O1-C2-N4-C5 169°; C2-N4-C5-C6 -84°; C2-N4-C12-F13 65°	0.00
2	O1-C2-O3-H16 -1°; O1-C2-N4-C5 -6°; C2-N4-C5-C6 94°; C2-N4-C12-F13 62°	0.74
3	O1-C2-O3-H16 179°; O1-C2-N4-C5 162°; C2-N4-C5-C6 105°; C2-N4-C12-F13 66°	16.36
4	O1-C2-O3-H16 -170°; O1-C2-N4-C5 -5°; C2-N4-C5-C6 -76°; C2-N4-C12-F13 -177°	19.66

## O=C(O)N(c1ccc(F)cc1)C1CC1

conformer	shape	ΔE (kJ/mol)
1	O1-C2-O3-H15 0°; O1-C2-N4-C5 8°; C2-N4-C5-C6 134°; C2-N4-C12-C13 72°	0.00
2	O1-C2-O3-H15 1°; O1-C2-N4-C5 -170°; C2-N4-C5-C6 122°; C2-N4-C12-C13 75°	1.62
3	O1-C2-O3-H15 -176°; O1-C2-N4-C5 -7°; C2-N4-C5-C6 50°; C2-N4-C12-C13 -142°	16.89
4	O1-C2-O3-H15 176°; O1-C2-N4-C5 -172°; C2-N4-C5-C6 113°; C2-N4-C12-C13 79°	19.61

## O=C(O)N(c1ccc(F)cc1)c1ccco1

conformer	shape	ΔE (kJ/mol)
1	O1-C2-O3-H17 1°; O1-C2-N4-C5 -3°; C2-N4-C5-C6 140°; C2-N4-C12-C13 -76°	0.00
2	O1-C2-O3-H17 -1°; O1-C2-N4-C5 175°; C2-N4-C5-C6 75°; C2-N4-C12-C13 12°	2.43
3	O1-C2-O3-H17 -1°; O1-C2-N4-C5 177°; C2-N4-C5-C6 66°; C2-N4-C12-C13 -101°	3.07
4	O1-C2-O3-H17 178°; O1-C2-N4-C5 2°; C2-N4-C5-C6 45°; C2-N4-C12-C13 66°	12.43
5	O1-C2-O3-H17 179°; O1-C2-N4-C5 -177°; C2-N4-C5-C6 99°; C2-N4-C12-C13 -8°	18.06

## O=C(O)N(c1ccc(F)cc1)c1cccs1

conformer	shape	ΔE (kJ/mol)
1	O1-C2-O3-H17 0°; O1-C2-N4-C5 -180°; C2-N4-C5-C6 -93°; C2-N4-C12-C13 180°	0.00
2	O1-C2-O3-H17 0°; O1-C2-N4-C5 -179°; C2-N4-C5-C6 91°; C2-N4-C12-C13 -1°	4.53
3	O1-C2-O3-H17 179°; O1-C2-N4-C5 4°; C2-N4-C5-C6 42°; C2-N4-C12-C13 69°	16.05
4	O1-C2-O3-H17 -180°; O1-C2-N4-C5 180°; C2-N4-C5-C6 90°; C2-N4-C12-C13 2°	21.66

## O=C(O)N(c1ccccc1)C(F)F

conformer	shape	ΔE (kJ/mol)
1	O1-C2-O3-H14 0°; O1-C2-N4-C5 -180°; C2-N4-C5-C6 89°; C2-N4-C11-F12 122°	0.00
2	O1-C2-O3-H14 0°; O1-C2-N4-C5 0°; C2-N4-C5-C6 -96°; C2-N4-C11-F12 123°	5.79
3	O1-C2-O3-H14 0°; O1-C2-N4-C5 6°; C2-N4-C5-C6 -60°; C2-N4-C11-F12 57°	15.40
4	O1-C2-O3-H14 -1°; O1-C2-N4-C5 174°; C2-N4-C5-C6 -111°; C2-N4-C11-F12 61°	18.58